Computed reaction thermochemistry (gas phase, 298.15 K, from a machine-learned potential, ±0.04 eV)

reaction: type; reaction enthalpy (eV)
- Cc1cccc(C(=O)Nc2ccccc2)c1 + chlorine (ClCl) = Cc1cc(Cl)cc(C(=O)Nc2ccccc2)c1 + hydrogen chloride (Cl): chlorination of the aromatic ring; -1.264
- Cc1cccc(C(=O)Nc2ccccc2)c1 + water (O) = Cc1cccc(C(=O)O)c1 + aniline (Nc1ccccc1): hydrolysis of the C(=O)-N bond; 0.051